# Computed proton affinities (isolated molecules, 298.15 K, machine-learned potential, ±0.5 kcal/mol)

## NCNC1(F)CCNC1

ion formed	atom	proton affinity (kcal/mol)
NCNC1(F)CC[NH2+]C1	N	230.0
[NH3+]CNC1(F)CCNC1	N	229.3
NC[NH2+]C1(F)CCNC1	N	223.7

## NCNCc1snnc1Cl

ion formed	atom	proton affinity (kcal/mol)
NC[NH2+]Cc1snnc1Cl	N	218.3
[NH3+]CNCc1snnc1Cl	N	216.8
NCNCc1sn[nH+]c1Cl	N	215.2
NCNCc1s[nH+]nc1Cl	N	212.6

## NCNc1ccccn1

ion formed	atom	proton affinity (kcal/mol)
NCNc1cccc[nH+]1	N	236.0
[NH3+]CNc1ccccn1	N	229.6
NC[NH2+]c1ccccn1	N	219.0